**Calculated isomers of C13H14N6O4 (isolated molecules, 298.15 K, machine-learned potential, ±0.3 kcal/mol)**

| isomer | relative enthalpy (kcal/mol) |
| --- | --- |
| O=C(OC/N=N/[C@H]1COCN1/C=N/O)c1nc2ccccc2[nH]1 | 0.6 |
| O=C(OC/N=N/[C@H]1COCN1/C=N\O)c1nc2ccccc2[nH]1 | 0.0 |